Proton affinities (computed, isolated molecules, 298.15 K, machine-learned potential, ±0.6 kcal/mol)

CN(C=CCC(=O)O)Cc1ccc(C#N)cc1:

ion formed: atom | proton affinity (kcal/mol)
C[NH+](C=CCC(=O)O)Cc1ccc(C#N)cc1: N | 227.2
CN(C=CCC(=O)O)Cc1ccc(C#[NH+])cc1: N | 199.9

O=C(O)CC(=O)Nc1cccc(C(=O)O)c1:

O=C(O)CC(=[OH+])Nc1cccc(C(=O)O)c1: O | 211.9
O=C(O)CC(=O)Nc1cccc(C(O)=[OH+])c1: O | 203.9

CN(CN)C(=O)CC(C)(C)C:

CN(CN)C(=[OH+])CC(C)(C)C: O | 227.0
CN(C[NH3+])C(=O)CC(C)(C)C: N | 224.9

CC(C)(C)C=NCc1ccccc1:

CC(C)(C)C=[NH+]Cc1ccccc1: N | 231.3

FC(F)(F)c1ccc(C2C=CNC=C2)cc1:

FC(F)(F)c1ccc(C2C=C[NH2+]C=C2)cc1: N | 204.4

COCNc1cccc(SC)c1:

COC[NH2+]c1cccc(SC)c1: N | 218.1
COCNc1cccc([SH+]C)c1: S | 207.4

CC(=O)c1cccc(S(=O)(=O)NCCN)c1:

CC(=O)c1cccc(S(=O)(=O)NCC[NH3+])c1: N | 227.8
CC(=[OH+])c1cccc(S(=O)(=O)NCCN)c1: O | 202.4